**Electron affinities of radicals, computed (isolated molecules, 298.15 K, from a machine-learned potential, ±3 kJ/mol)**

radical,anion,electron affinity (kJ/mol)
C=Cc1cccc(C(=O)[N]CC(F)(F)F)c1,C=Cc1cccc(C(=O)[N-]CC(F)(F)F)c1,338.6
C=Cc1cccc(C(=O)[N]CC)c1,C=Cc1cccc(C(=O)[N-]CC)c1,284.3
C=Cc1cccc(C(=O)[N]CC2CC2)c1,C=Cc1cccc(C(=O)[N-]CC2CC2)c1,293.0